## Computed bond dissociation enthalpy by substituent (gas phase, 298.15 K, machine-learned potential, ±0.5 kcal/mol)

substituent: molecule | product | bond dissociation enthalpy (kcal/mol)
carbamoyl: NC(=O)c1ccnc(F)c1 | NC(=O)c1[c]c(F)ncc1 + [H] | 113.2
benzyl: Fc1cc(Cc2ccccc2)ccn1 | Fc1[c]c(Cc2ccccc2)ccn1 + [H] | 115.0
hydroxymethyl: OCc1ccnc(F)c1 | OCc1[c]c(F)ncc1 + [H] | 115.0
H: 2-fluoropyridine (Fc1ccccn1) | Fc1[c]cccn1 + [H] | 115.0
methoxy: COc1ccnc(F)c1 | COc1[c]c(F)ncc1 + [H] | 115.2
acetoxy: CC(=O)Oc1ccnc(F)c1 | CC(=O)Oc1[c]c(F)ncc1 + [H] | 115.2
hydroxy: Oc1ccnc(F)c1 | Oc1[c]c(F)ncc1 + [H] | 115.8
methoxycarbonyl: COC(=O)c1ccnc(F)c1 | COC(=O)c1[c]c(F)ncc1 + [H] | 116.1
methylsulfonyl: CS(=O)(=O)c1ccnc(F)c1 | CS(=O)(=O)c1[c]c(F)ncc1 + [H] | 116.5
chloro: Fc1cc(Cl)ccn1 | Fc1[c]c(Cl)ccn1 + [H] | 116.8
fluoro: Fc1ccnc(F)c1 | Fc1[c]c(F)ncc1 + [H] | 117.7
nitro: O=[N+]([O-])c1ccnc(F)c1 | O=[N+]([O-])c1[c]c(F)ncc1 + [H] | 118.1